Distorted molecules: calculated positions (Å), relaxed positions (Å), forces (eV/Å, ±0.009) and work on the way back, half of force times distance (eV); atoms in the order of the SMILES, hydrogens last

**C=C(/C=C\S)[Si](C)(C)C**

| atom | x (Å) | y (Å) | z (Å) | x0 (Å) | y0 (Å) | z0 (Å) | Fx (eV/Å) | Fy (eV/Å) | Fz (eV/Å) | work (eV) |
| --- | --- | --- | --- | --- | --- | --- | --- | --- | --- | --- |
| C1 | 0.71 | -1.79 | -1.14 | 0.72 | -1.73 | -1.10 | -0.64 | 3.71 | 2.49 | 0.16 |
| C2 | 0.18 | -0.51 | -0.89 | 0.17 | -0.53 | -0.87 | 1.06 | -1.98 | 0.02 | 0.01 |
| C3 | -0.69 | 0.18 | -1.88 | -0.70 | 0.12 | -1.87 | -0.37 | -2.13 | 0.46 | 0.07 |
| C4 | -1.85 | -0.36 | -2.33 | -1.88 | -0.33 | -2.32 | 0.81 | -0.52 | 1.19 | -0.01 |
| S5 | -2.72 | -1.84 | -1.88 | -2.72 | -1.80 | -1.88 | -0.05 | 0.84 | -0.68 | 0.02 |
| Si6 | 0.45 | 0.36 | 0.80 | 0.46 | 0.41 | 0.74 | 0.26 | 0.40 | -1.30 | 0.05 |
| C7 | 1.20 | 2.09 | 0.34 | 1.15 | 2.09 | 0.32 | -1.87 | -0.27 | 1.27 | 0.03 |
| C8 | -1.26 | 0.55 | 1.61 | -1.18 | 0.60 | 1.61 | 2.82 | 0.07 | 0.15 | 0.11 |
| C9 | 1.68 | -0.62 | 1.83 | 1.66 | -0.54 | 1.81 | 0.19 | 3.66 | 1.17 | 0.13 |
| H10 | 0.60 | -2.27 | -2.05 | 0.56 | -2.26 | -2.03 | -0.30 | -0.93 | -1.75 | -0.02 |
| H11 | 1.32 | -2.25 | -0.36 | 1.35 | -2.21 | -0.36 | -0.11 | -0.05 | -0.22 | 0.00 |
| H12 | -0.45 | 1.14 | -2.25 | -0.39 | 1.10 | -2.23 | 0.33 | 0.73 | -0.16 | -0.01 |
| H13 | -2.38 | 0.24 | -2.98 | -2.45 | 0.26 | -3.02 | -1.19 | 0.73 | -1.19 | 0.07 |
| H14 | -1.84 | -2.30 | -1.03 | -1.80 | -2.27 | -1.04 | 0.55 | -0.24 | 0.48 | 0.01 |
| H15 | 1.40 | 2.65 | 1.28 | 1.36 | 2.66 | 1.23 | 0.08 | -0.24 | -0.68 | 0.01 |
| H16 | 0.44 | 2.65 | -0.24 | 0.45 | 2.67 | -0.28 | 0.37 | -0.23 | 0.29 | -0.01 |
| H17 | 2.07 | 2.00 | -0.26 | 2.09 | 2.01 | -0.23 | 0.87 | -0.10 | -0.36 | 0.00 |
| H18 | -1.65 | -0.39 | 1.86 | -1.59 | -0.37 | 1.90 | -0.57 | -0.88 | 0.52 | -0.02 |
| H19 | -1.88 | 1.08 | 0.96 | -1.91 | 1.08 | 0.96 | -1.31 | 0.85 | -1.24 | 0.02 |
| H20 | -1.04 | 1.19 | 2.45 | -1.08 | 1.21 | 2.51 | -0.37 | 0.08 | 0.76 | 0.03 |
| H21 | 2.63 | -0.69 | 1.31 | 2.62 | -0.67 | 1.32 | 0.39 | -0.08 | -0.13 | 0.00 |
| H22 | 1.32 | -1.55 | 2.08 | 1.27 | -1.52 | 2.08 | -0.74 | -2.32 | 0.64 | -0.02 |
| H23 | 1.85 | -0.02 | 2.83 | 1.84 | 0.01 | 2.74 | -0.20 | -1.11 | -1.72 | 0.06 |

Sum of the work: 0.72 eV. Energy above the relaxed shape: 0.73 eV

**C1=CCN(C2CC2)C=C1**

| atom | x (Å) | y (Å) | z (Å) | x0 (Å) | y0 (Å) | z0 (Å) | Fx (eV/Å) | Fy (eV/Å) | Fz (eV/Å) | work (eV) |
| --- | --- | --- | --- | --- | --- | --- | --- | --- | --- | --- |
| C1 | 1.93 | 0.01 | 1.93 | 1.93 | 0.01 | 1.93 | 0.00 | -0.01 | 0.00 | 0.00 |
| C2 | 2.13 | 0.69 | 0.79 | 2.13 | 0.69 | 0.79 | 0.03 | 0.01 | 0.00 | 0.00 |
| C3 | 1.32 | 0.35 | -0.42 | 1.32 | 0.35 | -0.42 | -0.02 | -0.01 | -0.01 | 0.00 |
| N4 | -0.02 | -0.07 | -0.02 | -0.02 | -0.07 | -0.02 | 0.06 | 0.01 | 0.01 | 0.00 |
| C5 | -0.91 | -0.30 | -1.11 | -0.91 | -0.30 | -1.11 | -0.06 | 0.05 | 0.17 | 0.00 |
| C6 | -1.60 | 0.90 | -1.70 | -1.60 | 0.90 | -1.70 | -0.03 | 0.04 | 0.13 | 0.00 |
| C7 | -2.38 | -0.08 | -0.87 | -2.38 | -0.08 | -0.87 | -0.94 | 1.17 | 3.45 | 0.00 |
| C8 | -0.08 | -0.95 | 1.05 | -0.08 | -0.95 | 1.05 | 0.00 | -0.01 | 0.00 | 0.00 |
| C9 | 0.86 | -0.96 | 2.01 | 0.86 | -0.96 | 2.01 | -0.01 | 0.01 | -0.02 | 0.00 |
| H10 | 2.54 | 0.21 | 2.80 | 2.54 | 0.21 | 2.80 | 0.00 | 0.00 | 0.01 | 0.00 |
| H11 | 2.91 | 1.44 | 0.71 | 2.91 | 1.44 | 0.71 | -0.02 | -0.01 | 0.00 | 0.00 |
| H12 | 1.81 | -0.45 | -1.00 | 1.81 | -0.45 | -1.00 | 0.00 | 0.01 | 0.00 | 0.00 |
| H13 | 1.21 | 1.21 | -1.08 | 1.21 | 1.21 | -1.08 | 0.00 | 0.00 | 0.00 | 0.00 |
| H14 | -0.63 | -1.09 | -1.79 | -0.63 | -1.09 | -1.79 | -0.02 | -0.04 | 0.00 | 0.00 |
| H15 | -1.77 | 0.91 | -2.77 | -1.77 | 0.91 | -2.77 | -0.03 | 0.01 | -0.03 | 0.00 |
| H16 | -1.37 | 1.85 | -1.25 | -1.37 | 1.85 | -1.25 | 0.01 | 0.00 | -0.01 | 0.00 |
| H17 | -3.07 | -0.74 | -1.36 | -3.07 | -0.74 | -1.36 | -0.08 | 0.03 | 0.15 | 0.00 |
| H18 | -2.72 | 0.30 | 0.32 | -2.66 | 0.23 | 0.13 | 1.09 | -1.26 | -3.84 | 0.44 |
| H19 | -0.97 | -1.56 | 1.10 | -0.97 | -1.56 | 1.10 | 0.00 | 0.00 | 0.01 | 0.00 |
| H20 | 0.75 | -1.61 | 2.87 | 0.75 | -1.61 | 2.87 | 0.01 | 0.00 | 0.00 | 0.00 |

Sum of the work: 0.44 eV. Energy above the relaxed shape: 0.55 eV

**CCC/C(=N/O)C(F)F**

| atom | x (Å) | y (Å) | z (Å) | x0 (Å) | y0 (Å) | z0 (Å) | Fx (eV/Å) | Fy (eV/Å) | Fz (eV/Å) | work (eV) |
| --- | --- | --- | --- | --- | --- | --- | --- | --- | --- | --- |
| C1 | 0.99 | -0.37 | -1.61 | 1.10 | -0.53 | -1.71 | 4.01 | -5.28 | -3.22 | 0.80 |
| C2 | 1.58 | -0.33 | -0.28 | 1.58 | -0.33 | -0.28 | -0.34 | 1.08 | 1.58 | 0.00 |
| C3 | 0.83 | 0.79 | 0.45 | 0.83 | 0.79 | 0.45 | 0.16 | 0.22 | 0.87 | 0.00 |
| C4 | -0.64 | 0.52 | 0.57 | -0.64 | 0.52 | 0.57 | 0.01 | 0.00 | 0.04 | 0.00 |
| N5 | -1.44 | 1.30 | -0.04 | -1.44 | 1.30 | -0.04 | 0.01 | -0.01 | 0.01 | 0.00 |
| O6 | -2.78 | 0.92 | 0.12 | -2.78 | 0.92 | 0.12 | 0.01 | 0.00 | 0.00 | 0.00 |
| C7 | -1.13 | -0.66 | 1.37 | -1.13 | -0.66 | 1.37 | 0.04 | 0.02 | -0.01 | 0.00 |
| F8 | -0.24 | -0.92 | 2.36 | -0.24 | -0.92 | 2.36 | -0.01 | -0.01 | -0.01 | 0.00 |
| F9 | -1.18 | -1.76 | 0.57 | -1.18 | -1.76 | 0.57 | 0.01 | 0.00 | 0.00 | 0.00 |
| H10 | 1.68 | -1.30 | -2.21 | 1.68 | -1.30 | -2.21 | -1.75 | 2.27 | 1.35 | 0.00 |
| H11 | 1.20 | 0.39 | -2.28 | 1.20 | 0.39 | -2.28 | -0.11 | 1.73 | -0.55 | 0.00 |
| H12 | 0.06 | -0.82 | -1.74 | 0.06 | -0.82 | -1.74 | -1.77 | -0.05 | 0.24 | 0.00 |
| H13 | 1.48 | -1.26 | 0.28 | 1.48 | -1.26 | 0.28 | -0.10 | -0.04 | -0.20 | 0.00 |
| H14 | 2.64 | -0.08 | -0.27 | 2.64 | -0.08 | -0.27 | -0.09 | -0.02 | -0.22 | 0.00 |
| H15 | 1.24 | 0.92 | 1.45 | 1.24 | 0.92 | 1.45 | -0.06 | 0.11 | 0.11 | 0.00 |
| H16 | 0.94 | 1.73 | -0.09 | 0.94 | 1.73 | -0.09 | 0.03 | -0.03 | -0.01 | 0.00 |
| H17 | -3.25 | 1.60 | -0.37 | -3.25 | 1.60 | -0.37 | -0.01 | 0.00 | 0.00 | 0.00 |
| H18 | -2.11 | -0.50 | 1.81 | -2.11 | -0.50 | 1.81 | -0.03 | 0.00 | 0.02 | 0.00 |

Sum of the work: 0.80 eV. Energy above the relaxed shape: 0.95 eV